Calculated electron affinities of radicals (isolated molecules, 298.15 K, ±0.5 kcal/mol):

radical: anion; electron affinity (kcal/mol)
- [CH2]C(=O)CP(C)(C)=O: [CH2-]C(=O)CP(C)(C)=O; 55.5
- CC(=O)[CH]P(C)(C)=O: CC(=O)[CH-]P(C)(C)=O; 65.1
- [C]#CCP(C)(C)=O: [C-]#CCP(C)(C)=O; 78.8
- [C]#CCCP(C)(C)=O: [C-]#CCCP(C)(C)=O; 79.0